**Molecules in contact (computed, gas phase, best geometry found, against the relaxed molecules far apart, machine-learned potential, ±0.1 kcal/mol)**

pair	binding energy (kcal/mol)	closest contact
CN(C)C[SiH3] with Nc1ccccc1	7.1	N···H 2.09 Å
O/N=C(/F)CCl with CCO	9.7	H···O 1.75 Å
[F-] with CSC	19.3	F···H 1.85 Å

18
O/N=C(/F)CCl and CCO, binding energy 9.7 kcal/mol
O 0.0318 0.9611 -1.1570
N 0.4428 0.8728 0.1654
C 1.0096 1.9348 0.5559
F 1.4326 1.9418 1.8200
C 1.2847 3.1816 -0.1953
Cl 0.2528 4.5081 0.4078
H -0.3908 0.0927 -1.2956
H 1.0639 3.0340 -1.2444
H 2.3159 3.4877 -0.0503
C -0.2228 -2.5630 0.7020
C -1.4396 -1.9311 0.0680
O -1.1756 -1.4738 -1.2650
H -0.4564 -2.8963 1.7125
H 0.5904 -1.8427 0.7516
H 0.1042 -3.4340 0.1318
H -1.7410 -1.0425 0.6164
H -2.2817 -2.6247 0.0484
H -0.8209 -2.2066 -1.7721

10
[F-] and CSC, binding energy 19.3 kcal/mol
F -1.1580 -1.9291 0.4426
C 0.2948 -0.1637 -1.3592
S 1.1934 0.7598 -0.0887
C -0.0079 0.6169 1.2569
H -0.2374 -0.9912 -0.8559
H 1.0293 -0.5329 -2.0744
H -0.4117 0.4854 -1.8774
H 0.5359 0.7374 2.1934
H -0.7631 1.3994 1.1808
H -0.4754 -0.3819 1.1819